Calculated reaction energies (isolated molecules, 298.15 K, ±0.6 kcal/mol):

{"reaction": "CC(=O)c1nsc(S)n1 + NO (hydroxylamine) ⇌ CC(=NO)c1nsc(S)n1 + O (water)", "reaction_enthalpy_kcal_per_mol": -12.8}
{"reaction": "CC1=CC(=O)OC1=O + BrBr (bromine) ⇌ CC1(Br)C(=O)OC(=O)C1Br", "reaction_enthalpy_kcal_per_mol": -15.7}